Proton affinities (calculated, isolated molecules, 298.15 K, ±0.02 eV)

**CC(=O)C(O)C(N)=O**

ion formed: atom; proton affinity (eV)
- CC(=O)C(O)C(N)=[OH+]: O; 9.005

**C=Cc1cc(Br)nc(C(=O)OC)n1**

- C=Cc1cc(Br)nc(C(=O)OC)[nH+]1: N; 9.520
- C=Cc1cc(Br)[nH+]c(C(=O)OC)n1: N; 9.518
- C=Cc1cc(Br)nc(C(=[OH+])OC)n1: O; 9.043
- C=Cc1cc(Br)nc(C(=O)[OH+]C)n1: O; 8.294

**C#Cc1oc(N)cc1C=C**

- C#Cc1oc([NH3+])cc1C=C: N; 8.715

**COCCCOC**

- COCCC[OH+]C: O; 9.236